Computed conformers (gas phase, atoms numbered as in the SMILES, hydrogens last, machine-learned potential, ±0.1 kcal/mol)

**CC(=O)O[C@H]1CCCO1**

conformer,shape,ΔE (kcal/mol)
1,C1-C2-O4-C5 177°; C2-O4-C5-C6 85°,0.00
2,C1-C2-O4-C5 178°; C2-O4-C5-C6 79°,0.49
3,C1-C2-O4-C5 -177°; C2-O4-C5-C6 -61°,2.09
4,C1-C2-O4-C5 -8°; C2-O4-C5-C6 176°,4.03
5,C1-C2-O4-C5 -7°; C2-O4-C5-C6 174°,4.62

**C=C[C@H](Cl)CCCO**

conformer,shape,ΔE (kcal/mol)
1,C1-C2-C3-Cl4 -120°; C2-C3-C5-C6 178°; C3-C5-C6-C7 53°; C5-C6-C7-O8 52°; C6-C7-O8-H19 65°,0.00
2,C1-C2-C3-Cl4 -118°; C2-C3-C5-C6 -176°; C3-C5-C6-C7 176°; C5-C6-C7-O8 -61°; C6-C7-O8-H19 -69°,0.27
3,C1-C2-C3-Cl4 -118°; C2-C3-C5-C6 -65°; C3-C5-C6-C7 -178°; C5-C6-C7-O8 64°; C6-C7-O8-H19 -179°,0.28
4,C1-C2-C3-Cl4 -125°; C2-C3-C5-C6 -66°; C3-C5-C6-C7 -76°; C5-C6-C7-O8 68°; C6-C7-O8-H19 179°,0.40
5,C1-C2-C3-Cl4 -119°; C2-C3-C5-C6 -177°; C3-C5-C6-C7 174°; C5-C6-C7-O8 61°; C6-C7-O8-H19 179°,0.46